Reaction enthalpies from bond strengths, computed (isolated molecules, 298.15 K, bond dissociation enthalpies in kJ/mol, machine-learned potential, ±2 kJ/mol):

CC(=O)C(C)(C)CO + [H][H] → C + CC(C)(C=O)CO
Broken: C-C in CC(=O)C(C)(C)CO 351.4, H-H in [H][H] 435.4
Formed: C-H in C 438.0, C-H in CC(C)(C=O)CO 375.7
ΔH = 786.8 - 813.7 = -26.9 kJ/mol

CC(=O)C(C)(C)C[N+](=O)[O-] + O → CC(C)(O)C[N+](=O)[O-] + CC=O
Broken: C-C in CC(=O)C(C)(C)C[N+](=O)[O-] 329.1, O-H in O 496.4
Formed: C-O in CC(C)(O)C[N+](=O)[O-] 401.5, C-H in CC=O 372.9
ΔH = 825.5 - 774.4 = 51.1 kJ/mol